Tautomeric equilibria, calculated (gas phase, 298.15 K, ±2 kJ/mol)

| tautomer A | tautomer B | ΔH (A to B) (kJ/mol) | ΔG (A to B) (kJ/mol) |
| --- | --- | --- | --- |
| N#CCN=C(O)C(CN)CBr | N#CCNC(=O)C(CN)CBr | -41 | -42 |
| N#CCNC(O)=C(CN)CBr | N#CCNC(=O)C(CN)CBr | -82 | -82 |
| CCC1CCOCC1=C(O)N(CO)c1ccccc1 | CCC1CCOCC1C(=O)N(CO)c1ccccc1 | -117 | -118 |
| C=C(O)NC1CCN(S(C)(=O)=O)C1 | CC(=O)NC1CCN(S(C)(=O)=O)C1 | -106 | -107 |
| CC(O)=NC1CCN(S(C)(=O)=O)C1 | CC(=O)NC1CCN(S(C)(=O)=O)C1 | -51 | -51 |